**Geometry (computed, gas phase, Å, at the energy minimum)**

26
C11H12O3
C 0.588 1.262 0.503
O 3.610 -1.414 0.177
C 1.515 0.158 0.142
O 1.648 -0.846 1.122
C -3.364 1.215 -2.122
H -3.204 -1.589 -0.236
H 1.946 -3.198 2.133
C -1.716 -0.051 -0.265
H 2.898 -2.078 3.096
C -2.920 -0.635 -0.659
C -2.173 1.809 -1.741
H -1.080 -0.552 0.449
H 2.575 1.672 1.368
H -4.675 -0.475 -1.883
C 2.787 -1.579 1.034
H 1.536 -0.195 -0.878
C -1.350 1.175 -0.812
H -1.861 2.761 -2.146
C 2.848 -2.591 2.137
H 3.724 -3.215 2.005
H 0.124 1.217 1.481
C -3.746 -0.013 -1.583
H -4.000 1.710 -2.842
C 2.058 1.525 0.433
H 2.423 2.090 -0.411
O -0.191 1.835 -0.499
SMILES: CC(=O)O[C@@H]1C[C@H]1Oc1ccccc1

16
C5H8O2S
C 1.372 0.472 0.366
H -1.021 1.402 -0.309
O 1.519 0.926 -0.737
C -0.915 0.371 -0.006
H 2.241 0.715 2.294
C -2.116 -0.474 0.211
H -0.747 0.313 -3.058
H 3.408 0.537 0.957
C 2.459 0.202 1.360
H 2.500 -0.865 1.571
H -3.082 -0.017 0.060
C -1.236 -0.692 -1.003
H -0.606 -1.570 -0.973
O 0.162 0.133 0.873
H -2.059 -1.220 0.988
S -1.878 -0.234 -2.593
SMILES: CC(=O)O[C@@H]1C[C@H]1S